Tautomers (computed, gas phase, 298.15 K, ±0.4 kcal/mol)

| tautomer A | tautomer B | ΔH (A to B) (kcal/mol) | ΔG (A to B) (kcal/mol) |
| --- | --- | --- | --- |
| O=Cc1cnccc1S | O=Cc1c[nH]ccc1=S | 7.0 | 6.3 |
| O=Cc1cnccc1S | OC=C1C=NC=CC1=S | 9.1 | 9.7 |
| O=Cc1cnccc1S | O=CC1C=NC=CC1=S | 30.4 | 29.5 |
| OCc1cnccc1S | OCC1C=NC=CC1=S | 25.5 | 25.4 |
| OCc1cnccc1S | OCc1c[nH]ccc1=S | 3.1 | 3.5 |
| Oc1ccncc1Br | O=c1cc[nH]cc1Br | 5.7 | 5.4 |
| Oc1ccncc1Br | O=C1C=CN=CC1Br | 23.6 | 22.8 |
| Oc1ccncc1Cl | O=c1cc[nH]cc1Cl | 5.9 | 5.6 |
| Oc1ccncc1Cl | O=C1C=CN=CC1Cl | 26.0 | 25.1 |
| Oc1ccncc1O | O=C1CC=NCC1=O | 24.1 | 23.0 |
| Oc1ccncc1O | O=C1C=CNCC1=O | 17.1 | 16.1 |
| Oc1ccncc1O | O=C1C=NC=CC1O | 28.3 | 27.9 |
| Oc1ccncc1O | O=C1CN=CC=C1O | 13.7 | 13.4 |
| Oc1cnccc1Cl | O=C1C=NC=CC1Cl | 26.8 | 26.0 |